**Computed isomers of C4H3F3N2 (isolated molecules, 298.15 K, ±1.7 kJ/mol)**

isomer: enthalpy above the lowest of these (kJ/mol)
- FC(F)(F)c1ncc[nH]1: 0
- FC(F)(F)c1cn[nH]c1: 39